Computed conformers (isolated molecules, atoms numbered as in the SMILES, hydrogens last, ±0.4 kJ/mol):

C(=C/[C@@H]1CSc2ccoc21)/[C@@H]1CC[C@H]2CCC[C@@H]2C1:

conformer	shape	energy above the lowest (kJ/mol)
1	C1-C2-C3-C4 75°; C2-C1-C11-C12 -122°; C1 on C11 equatorial; C15 on C14 equatorial; C17 on C18 equatorial	0.0
2	C1-C2-C3-C4 -120°; C2-C1-C11-C12 -117°; C1 on C11 equatorial; C15 on C14 equatorial; C17 on C18 equatorial	0.5
3	C1-C2-C3-C4 -140°; C2-C1-C11-C12 -104°; C1 on C11 equatorial; C15 on C14 equatorial; C17 on C18 equatorial	0.9
4	C1-C2-C3-C4 -136°; C2-C1-C11-C12 -112°; C1 on C11 equatorial; C15 on C14 equatorial; C17 on C18 equatorial	1.1
5	C1-C2-C3-C4 -126°; C2-C1-C11-C12 -144°; C1 on C11 equatorial; C15 on C14 equatorial; C17 on C18 equatorial	2.3

C(=C/[C@@H]1CSc2ccoc21)/[C@@H]1CC[C@H]2CCC[C@H]2C1:

conformer	shape	energy above the lowest (kJ/mol)
1	C1-C2-C3-C4 75°; C2-C1-C11-C12 -123°; C1 on C11 equatorial; C15 on C14 equatorial; C17 on C18 axial	0.0
2	C1-C2-C3-C4 62°; C2-C1-C11-C12 -133°; C1 on C11 equatorial; C15 on C14 equatorial; C17 on C18 axial	0.8
3	C1-C2-C3-C4 -156°; C2-C1-C11-C12 16°; C1 on C11 equatorial; C15 on C14 equatorial; C17 on C18 axial	16.9
4	C1-C2-C3-C4 -135°; C2-C1-C11-C12 -109°	18.1
5	C1-C2-C3-C4 75°; C2-C1-C11-C12 -122°	19.0

C(=C\[C@@H]1Cc2c[nH]cc2O1)/C1CC1:

conformer	shape	energy above the lowest (kJ/mol)
1	C1-C2-C3-C4 -118°; C2-C1-C11-C12 93°	0.0
2	C1-C2-C3-C4 -123°; C2-C1-C11-C12 -24°	2.0
3	C1-C2-C3-C4 114°; C2-C1-C11-C12 89°	2.8
4	C1-C2-C3-C4 118°; C2-C1-C11-C12 -92°	2.9
5	C1-C2-C3-C4 -16°; C2-C1-C11-C12 34°	7.2

C(=C/[C@@H]1Cc2ccccc2CCN1)/c1nnn[nH]1:

conformer	shape	energy above the lowest (kJ/mol)
1	C1-C2-C3-C4 -165°; C2-C1-C14-N15 160°; hydrogen bond N18-H···N13 1.88 Å	0.0
2	C1-C2-C3-C4 89°; C2-C1-C14-N15 -173°; hydrogen bond N18-H···N13 1.95 Å	1.6
3	C1-C2-C3-C4 -161°; C2-C1-C14-N15 158°; hydrogen bond N18-H···N13 1.91 Å	6.7
4	C1-C2-C3-C4 -83°; C2-C1-C14-N15 -171°	9.2
5	C1-C2-C3-C4 -154°; C2-C1-C14-N15 -21°	10.3

C(=C\[C@@H]1Cc2ccccc2CCN1)/c1nnn[nH]1:

conformer	shape	energy above the lowest (kJ/mol)
1	C1-C2-C3-C4 147°; C2-C1-C14-N15 -165°	0.0
2	C1-C2-C3-C4 -118°; C2-C1-C14-N15 2°	0.0
3	C1-C2-C3-C4 133°; C2-C1-C14-N15 3°	2.0
4	C1-C2-C3-C4 141°; C2-C1-C14-N15 -9°	2.5
5	C1-C2-C3-C4 -16°; C2-C1-C14-N15 175°	6.4

C(=C/[C@@H]1Cc2cccnc2C1)/c1cn[nH]n1:

conformer	shape	energy above the lowest (kJ/mol)
1	C1-C2-C3-C4 -92°; C2-C1-C12-C13 -164°	0.0
2	C1-C2-C3-C4 -138°; C2-C1-C12-C13 -22°	2.1
3	C1-C2-C3-C4 -91°; C2-C1-C12-C13 -165°	2.2
4	C1-C2-C3-C4 -147°; C2-C1-C12-C13 166°	3.5